**Acidities, calculated (gas phase, 298.15 K, ±0.5 kcal/mol)**

Oc1ccc(C(F)(F)F)s1:

ion formed: atom | deprotonation enthalpy (kcal/mol)
- [O-]c1ccc(C(F)(F)F)s1: O | 324.2

CC(C)C1CC(=O)N(C)C1:

- CC(C)C1[CH-]C(=O)N(C)C1: C | 374.2

CC#CCC(C)=O:

- CC#C[CH-]C(C)=O: C | 353.8
- [CH2-]C(=O)CC#CC: C | 365.3